Proton affinity by substituent, computed (isolated molecules, 298.15 K, ±2 kJ/mol)

substituent	molecule	product	proton affinity (kJ/mol)
cyano	CSN1CCN(C#N)CC1	CSN1CC[NH+](C#N)CC1	805.2
nitro	CSN1CCN([N+](=O)[O-])CC1	CSN1CC[NH+]([N+](=O)[O-])CC1	822.7
trifluoromethyl	CSN1CCN(C(F)(F)F)CC1	CSN1CC[NH+](C(F)(F)F)CC1	855.1
fluoro	CSN1CCN(F)CC1	CSN1CC[NH+](F)CC1	868.3
ethynyl	C#CN1CCN(SC)CC1	C#C[NH+]1CCN(SC)CC1	876.9
chloro	CSN1CCN(Cl)CC1	CSN1CC[NH+](Cl)CC1	881.7
mercapto	CSN1CCN(S)CC1	CSN1CC[NH+](S)CC1	894.9
hydroxy	CSN1CCN(O)CC1	CSN1CC[NH+](O)CC1	903.3
methoxy	CON1CCN(SC)CC1	CO[NH+]1CCN(SC)CC1	916.3
methylthio	CSN1CCN(SC)CC1	CSN1CC[NH+](SC)CC1	916.6
acetoxy	CSN1CCN(OC(C)=O)CC1	CSN1CC[NH+](OC(C)=O)CC1	935.1
H	CSN1CCNCC1	CSN1CC[NH2+]CC1	936.3
acetamido	CSN1CCN(NC(C)=O)CC1	CSN1CC[NH+](NC(C)=O)CC1	939.6
hydroxymethyl	CSN1CCN(CO)CC1	CSN1CC[NH+](CO)CC1	941.3
phenyl	CSN1CCN(c2ccccc2)CC1	CSN1CC[NH+](c2ccccc2)CC1	950.0
dimethylamino	CSN1CCN(N(C)C)CC1	CSN1CC[NH+](N(C)C)CC1	950.6
methyl	CSN1CCN(C)CC1	CSN1CC[NH+](C)CC1	958.9
aminomethyl	CSN1CCN(CN)CC1	CSN1CC[NH+](CN)CC1	971.3
benzyl	CSN1CCN(Cc2ccccc2)CC1	CSN1CC[NH+](Cc2ccccc2)CC1	974.9
tert-butyl	CSN1CCN(C(C)(C)C)CC1	CSN1CC[NH+](C(C)(C)C)CC1	980.3